**Reaction enthalpies from bond strengths, calculated (gas phase, 298.15 K, bond dissociation enthalpies in kJ/mol, machine-learned potential, ±2 kJ/mol)**

OB(O)OCCl + C → COB(O)O + CCl: ΔH 26.5 kJ/mol
  broken: O-C in OB(O)OCCl 399.5, C-H in C 438.0
  formed: O-C in COB(O)O 396.2, C-H in CCl 414.8

CN(C)c1ccc(C(C)(C)C)cc1 + F → CC(C)(C)c1ccc(F)cc1 + CNC: ΔH 42.1 kJ/mol
  broken: C-N in CN(C)c1ccc(C(C)(C)C)cc1 394.8, F-H in F 570.3
  formed: C-F in CC(C)(C)c1ccc(F)cc1 530.4, N-H in CNC 392.6

CC(C)C(O)C(O)CF + S → CC(C)S + OCC(O)CF: ΔH 24.6 kJ/mol
  broken: C-C in CC(C)C(O)C(O)CF 350.7, S-H in S 380.5
  formed: C-S in CC(C)S 308.3, C-H in OCC(O)CF 398.3